Electron affinities of radicals, computed (gas phase, 298.15 K, ±0.5 kcal/mol)

radical,anion,electron affinity (kcal/mol)
COC1=C[N]c2cc(C(C)(C)C)ccc21,COc1c[n-]c2cc(C(C)(C)C)ccc12,47.6
[O]B(O)C1COCN1,[O-]B(O)C1COCN1,71.1
OB(O)C1COC[N]1,OB(O)C1COC[N-]1,34.0